Enthalpies of homolysis, calculated (gas phase, 298.15 K, some bonds left out, machine-learned potential, ±0.5 kcal/mol)

Oc1ncc(F)cn1

bond	radicals formed	enthalpy of homolysis (kcal/mol)
C-O	[OH] + Fc1cn[c]nc1	117.7
C-F	Oc1nc[c]cn1 + [F]	125.0
O-H	[O]c1ncc(F)cn1 + [H]	101.2
C-H	Oc1n[c]c(F)cn1 + [H]	107.9

CS(=O)C1CO1

bond	radicals formed	enthalpy of homolysis (kcal/mol)
C-S	[CH3] + O=[S]C1CO1	55.2
C-S	C[S]=O + [CH]1CO1	57.4
C-H	[CH2]S(=O)C1CO1 + [H]	102.4
C-H	CS(=O)[C]1CO1 + [H]	101.9
C-H	CS(=O)C1[CH]O1 + [H]	105.9

CC(C=[N+]=[N-])CCCl

bond	radicals formed	enthalpy of homolysis (kcal/mol)
C-C	[CH3] + [N-]=[N+]=C[CH]CCCl	63.7
C-C	C[CH]CCCl + [CH]=[N+]=[N-]	85.3
C-C	C[CH]C=[N+]=[N-] + [CH2]CCl	62.6
C-C	[CH2]C(C)C=[N+]=[N-] + [CH2]Cl	89.6
C-Cl	[CH2]CC(C)C=[N+]=[N-] + [Cl]	85.5
C-H	[CH2]C(C=[N+]=[N-])CCCl + [H]	101.9
C-H	C[C](C=[N+]=[N-])CCCl + [H]	72.2
C-H	CC([C]=[N+]=[N-])CCCl + [H]	94.9
C-H	CC([CH]CCl)C=[N+]=[N-] + [H]	98.8
C-H	CC(C=[N+]=[N-])C[CH]Cl + [H]	97.7

CS(=O)C(O)(C#N)CO

bond	radicals formed	enthalpy of homolysis (kcal/mol)
C-S	[CH3] + N#CC(O)(CO)[S]=O	59.1
C-S	C[S]=O + N#C[C](O)CO	44.3
C-O	CS(=O)[C](C#N)CO + [OH]	88.5
C-C	CS(=O)[C](O)CO + [C]#N	110.4
C-C	CS(=O)[C](O)C#N + [CH2]O	77.2
C-O	[CH2]C(O)(C#N)S(C)=O + [OH]	96.2
C-H	[CH2]S(=O)C(O)(C#N)CO + [H]	102.0
C-H	CS(=O)C(O)(C#N)[CH]O + [H]	95.4
O-H	CS(=O)C(O)(C#N)C[O] + [H]	108.5

C1CC2SCCC2CN1

bond	radicals formed	enthalpy of homolysis (kcal/mol)
C-H	[CH]1CC2SCCC2CN1 + [H]	92.0
C-H	[CH]1CNCC2CCSC12 + [H]	100.0
C-H	C1C[C]2SCCC2CN1 + [H]	89.8
C-H	[CH]1CC2CNCCC2S1 + [H]	90.8
C-H	[CH]1CSC2CCNCC12 + [H]	98.3
C-H	C1CC2SCC[C]2CN1 + [H]	97.7
C-H	[CH]1NCCC2SCCC12 + [H]	91.3
N-H	C1CC2SCCC2C[N]1 + [H]	94.7

BrCBr

bond	radicals formed	enthalpy of homolysis (kcal/mol)
C-Br	[Br] + [CH2]Br	65.5
C-H	Br[CH]Br + [H]	97.3